## Computed bond dissociation enthalpy by substituent (gas phase, 298.15 K, ±2 kJ/mol)

| substituent | molecule | product | bond dissociation enthalpy (kJ/mol) |
| --- | --- | --- | --- |
| ethyl | CCCOC(=O)CC(C)=O | [CH2]CC + CC(=O)CC([O])=O | 381.8 |
| tert-butyl | CC(=O)CC(=O)OCC(C)(C)C | CC(=O)CC([O])=O + [CH2]C(C)(C)C | 384.9 |
| isopropyl | CC(=O)CC(=O)OCC(C)C | CC(=O)CC([O])=O + [CH2]C(C)C | 381.8 |
| carboxy | CC(=O)CC(=O)OCC(=O)O | CC(=O)CC([O])=O + [CH2]C(=O)O | 354.4 |
| aminomethyl | CC(=O)CC(=O)OCCN | CC(=O)CC([O])=O + [CH2]CN | 382.6 |